Bond dissociation enthalpies (computed, gas phase, 298.15 K, machine-learned potential, ±2 kJ/mol)

CN(C)c1cccc(NCS)c1:

bond	radicals formed	bond dissociation enthalpy (kJ/mol)
C-H	CN(C)c1cc[c]c(NCS)c1 + [H]	474.0
C-H	CN(C)c1[c]ccc(NCS)c1 + [H]	469.9
C-H	CN(C)c1c[c]cc(NCS)c1 + [H]	469.5
C-H	CN(C)c1[c]c(NCS)ccc1 + [H]	462.7
C-N	CN(C)c1c[c]ccc1 + [NH]CS	422.3
C-N	C[N]C + SCNc1c[c]ccc1	396.2
C-H	[CH2]N(C)c1cccc(NCS)c1 + [H]	384.7
N-H	CN(C)c1cccc([N]CS)c1 + [H]	376.0
C-H	CN(C)c1cccc(N[CH]S)c1 + [H]	372.4
S-H	CN(C)c1cccc(NC[S])c1 + [H]	367.4
C-N	[CH3] + C[N]c1cccc(NCS)c1	291.3
C-N	CN(C)c1cccc([NH])c1 + [CH2]S	285.8
C-S	[CH2]Nc1cccc(N(C)C)c1 + [SH]	281.3

CSC1CC(=O)N1:

bond	radicals formed	bond dissociation enthalpy (kJ/mol)
N-H	CSC1CC(=O)[N]1 + [H]	450.8
C-H	CSC1[CH]C(=O)N1 + [H]	419.9
C-H	[CH2]SC1CC(=O)N1 + [H]	394.7
C-H	CS[C]1CC(=O)N1 + [H]	393.5
C-S	[CH3] + O=C1CC([S])N1	313.6
C-S	C[S] + O=C1C[CH]N1	303.6

CSC(CCC(=O)O)=NO:

bond	radicals formed	bond dissociation enthalpy (kJ/mol)
O-H	CSC(CCC([O])=O)=NO + [H]	460.4
C-O	CSC(CC[C]=O)=NO + [OH]	457.2
C-H	[CH2]SC(CCC(=O)O)=NO + [H]	400.1
C-C	CS[C]=NO + [CH2]CC(=O)O	399.7
C-H	CSC(C[CH]C(=O)O)=NO + [H]	397.3
C-C	[CH2]CC(=NO)SC + O=[C]O	392.3
C-H	CSC([CH]CC(=O)O)=NO + [H]	383.1
O-H	CSC(CCC(=O)O)=N[O] + [H]	361.6
C-S	C[S] + O=C(O)CC[C]=NO	339.9
C-C	[CH2]C(=NO)SC + [CH2]C(=O)O	320.6
C-S	[CH3] + O=C(O)CCC([S])=NO	289.3
N-O	CSC(=[N])CCC(=O)O + [OH]	253.7

CC1CC(S(C)(=O)=O)C(=O)O1:

bond	radicals formed	bond dissociation enthalpy (kJ/mol)
C-H	[CH2]S(=O)(=O)C1CC(C)OC1=O + [H]	437.8
C-H	[CH2]C1CC(S(C)(=O)=O)C(=O)O1 + [H]	432.2
C-H	CC1[CH]C(S(C)(=O)=O)C(=O)O1 + [H]	413.0
C-H	C[C]1CC(S(C)(=O)=O)C(=O)O1 + [H]	407.6
C-H	CC1C[C](S(C)(=O)=O)C(=O)O1 + [H]	407.4
C-C	[CH3] + CS(=O)(=O)C1C[CH]OC1=O	385.3
C-S	CC1CC([S](=O)=O)C(=O)O1 + [CH3]	313.4
C-S	CC1C[CH]C(=O)O1 + C[S](=O)=O	277.2

N#Cc1cccc(S(=O)(=O)NCC2CC2)c1:

bond	radicals formed	bond dissociation enthalpy (kJ/mol)
C-C	[C]#N + O=S(=O)(NCC1CC1)c1c[c]ccc1	553.6
C-H	N#Cc1[c]c(S(=O)(=O)NCC2CC2)ccc1 + [H]	484.8
C-H	N#Cc1[c]ccc(S(=O)(=O)NCC2CC2)c1 + [H]	480.8
C-H	N#Cc1cc[c]c(S(=O)(=O)NCC2CC2)c1 + [H]	480.2
C-H	N#Cc1c[c]cc(S(=O)(=O)NCC2CC2)c1 + [H]	476.2
C-H	N#Cc1cccc(S(=O)(=O)NCC2[CH]C2)c1 + [H]	457.8
C-H	N#Cc1cccc(S(=O)(=O)NC[C]2CC2)c1 + [H]	451.1
N-H	N#Cc1cccc(S(=O)(=O)[N]CC2CC2)c1 + [H]	427.0
C-C	[CH2]NS(=O)(=O)c1cccc(C#N)c1 + [CH]1CC1	398.7
C-H	N#Cc1cccc(S(=O)(=O)N[CH]C2CC2)c1 + [H]	393.9
C-N	N#Cc1cccc(S([NH])(=O)=O)c1 + [CH2]C1CC1	370.1
C-S	N#Cc1c[c]ccc1 + O=[S](=O)NCC1CC1	351.6
N-S	N#Cc1cccc([S](=O)=O)c1 + [NH]CC1CC1	318.1

CSc1cc(C(C)C)oc1C(C)C:

bond	radicals formed	bond dissociation enthalpy (kJ/mol)
C-H	CSc1[c]c(C(C)C)oc1C(C)C + [H]	502.3
C-C	CSc1[c]oc(C(C)C)c1 + C[CH]C	469.0
C-C	CSc1c[c]oc1C(C)C + C[CH]C	461.7
C-H	[CH2]C(C)c1cc(SC)c(C(C)C)o1 + [H]	428.9
C-H	[CH2]C(C)c1oc(C(C)C)cc1SC + [H]	428.7
C-H	[CH2]Sc1cc(C(C)C)oc1C(C)C + [H]	394.4
C-S	C[S] + CC(C)c1[c]cc(C(C)C)o1	389.6
C-H	CSc1cc(C(C)C)oc1[C](C)C + [H]	350.2
C-H	CSc1cc([C](C)C)oc1C(C)C + [H]	346.7
C-C	C[CH]c1cc(SC)c(C(C)C)o1 + [CH3]	310.8
C-C	C[CH]c1oc(C(C)C)cc1SC + [CH3]	305.0
C-S	[CH3] + CC(C)c1cc([S])c(C(C)C)o1	260.7

CC#CCNC(=O)C(N)[SiH3]:

bond	radicals formed	bond dissociation enthalpy (kJ/mol)
C-C	[CH3] + [C]#CCNC(=O)C(N)[SiH3]	525.9
C-C	[C]#CC + [CH2]NC(=O)C(N)[SiH3]	482.1
N-H	CC#CC[N]C(=O)C(N)[SiH3] + [H]	453.3
C-N	CC#CC[NH] + NC([SiH3])[C]=O	406.6
N-H	CC#CCNC(=O)C([NH])[SiH3] + [H]	399.7
Si-H	CC#CCNC(=O)C(N)[SiH2] + [H]	383.2
C-H	[CH2]C#CCNC(=O)C(N)[SiH3] + [H]	381.0
C-N	[CH2]C#CC + [NH]C(=O)C(N)[SiH3]	354.2
C-H	CC#C[CH]NC(=O)C(N)[SiH3] + [H]	342.5
C-H	CC#CCNC(=O)[C](N)[SiH3] + [H]	341.2
C-N	CC#CCNC(=O)[CH][SiH3] + [NH2]	332.8
C-C	CC#CCN[C]=O + N[CH][SiH3]	321.8
C-Si	CC#CCNC(=O)[CH]N + [SiH3]	297.3

CON1CCOC(S(C)(=O)=O)C1:

bond	radicals formed	bond dissociation enthalpy (kJ/mol)
C-H	[CH2]S(=O)(=O)C1CN(OC)CCO1 + [H]	438.5
C-H	CON1C[CH]OC(S(C)(=O)=O)C1 + [H]	409.7
C-H	[CH2]ON1CCOC(S(C)(=O)=O)C1 + [H]	406.3
C-H	CON1[CH]COC(S(C)(=O)=O)C1 + [H]	403.2
C-H	CON1CCO[C](S(C)(=O)=O)C1 + [H]	398.3
C-H	CON1[CH]C(S(C)(=O)=O)OCC1 + [H]	388.5
C-S	CON1CCOC([S](=O)=O)C1 + [CH3]	289.5
C-S	CON1C[CH]OCC1 + C[S](=O)=O	279.7
C-O	[CH3] + CS(=O)(=O)C1CN([O])CCO1	232.0
N-O	C[O] + CS(=O)(=O)C1C[N]CCO1	231.0